**Conformers, computed (gas phase, atoms numbered as in the SMILES, hydrogens last, ±0.1 kcal/mol)**

CC(=O)N[C@H]1CCC[C@@H]2CCC[C@H]21

conformer	shape	ΔE (kcal/mol)
1	C1-C2-N4-C5 177°; C2-N4-C5-C6 142°; N4 on C5 axial; C10 on C9 equatorial; C12 on C13 equatorial	0.00
2	C1-C2-N4-C5 -176°; C2-N4-C5-C6 83°; N4 on C5 axial; C10 on C9 equatorial; C12 on C13 equatorial	0.22
3	C1-C2-N4-C5 -8°; C2-N4-C5-C6 141°; N4 on C5 axial; C10 on C9 equatorial; C12 on C13 equatorial	2.05
4	C1-C2-N4-C5 9°; C2-N4-C5-C6 90°; N4 on C5 axial; C10 on C9 equatorial; C12 on C13 equatorial	2.43

CC(=O)N[C@H]1CCC[C@@H]2CCC[C@@H]21

conformer	shape	ΔE (kcal/mol)
1	C1-C2-N4-C5 -180°; C2-N4-C5-C6 130°; N4 on C5 equatorial; C10 on C9 axial; C12 on C13 equatorial	0.00
2	C1-C2-N4-C5 -177°; C2-N4-C5-C6 92°; N4 on C5 equatorial; C10 on C9 axial; C12 on C13 equatorial	0.29
3	C1-C2-N4-C5 179°; C2-N4-C5-C6 -62°; N4 on C5 equatorial; C10 on C9 axial; C12 on C13 equatorial	2.22
4	C1-C2-N4-C5 9°; C2-N4-C5-C6 90°; N4 on C5 equatorial; C10 on C9 axial; C12 on C13 equatorial	2.66
5	C1-C2-N4-C5 -179°; C2-N4-C5-C6 81°	3.36